Bonds broken and formed, calculated (isolated molecules, 298.15 K, bond dissociation enthalpies in kcal/mol, ±0.6 kcal/mol)

CC(C)C(Br)NC(=O)c1ccccc1 + ClCl -> Cl + CC(C)C(Br)NC(=O)c1ccccc1Cl; broken H-C in CC(C)C(Br)NC(=O)c1ccccc1 110.7, Cl-Cl in ClCl 57.8; formed H-Cl in Cl 103.0, C-Cl in CC(C)C(Br)NC(=O)c1ccccc1Cl 92.4; ΔH 168.5 - 195.4 = -26.9 kcal/mol